Conformers (computed, isolated molecules, atoms numbered as in the SMILES, hydrogens last, ±0.1 kcal/mol)

CC(=O)C[C@H]1C=C[C@@H](C(F)F)C=C1:

conformer: shape | relative energy (kcal/mol)
1: C1-C2-C4-C5 -166°; C2-C4-C5-C6 67°; C7-C8-C9-F10 -59° | 0.00
2: C1-C2-C4-C5 169°; C2-C4-C5-C6 168°; C7-C8-C9-F10 -177° | 0.01
3: C1-C2-C4-C5 168°; C2-C4-C5-C6 170°; C7-C8-C9-F10 58° | 0.54
4: C1-C2-C4-C5 -165°; C2-C4-C5-C6 66°; C7-C8-C9-F10 58° | 0.64
5: C1-C2-C4-C5 -169°; C2-C4-C5-C6 68°; C7-C8-C9-F10 58° | 0.66

CC(=O)C[C@H]1C=C[C@H](C(F)F)C=C1:

1: C1-C2-C4-C5 -168°; C2-C4-C5-C6 68°; C7-C8-C9-F10 176° | 0.00
2: C1-C2-C4-C5 -170°; C2-C4-C5-C6 67°; C7-C8-C9-F10 -68° | 1.33
3: C1-C2-C4-C5 95°; C2-C4-C5-C6 -67°; C7-C8-C9-F10 176° | 2.09
4: C1-C2-C4-C5 66°; C2-C4-C5-C6 -79°; C7-C8-C9-F10 176° | 2.11

CC(=O)C[C@H]1C=C[C@@H](C(N)=O)C=C1:

1: C1-C2-C4-C5 103°; C2-C4-C5-C6 -61°; C7-C8-C9-N10 96°; C8-C9-N10-H23 -8°; hydrogen bond N10-H···O3 2.14 Å | 0.00
2: C1-C2-C4-C5 -169°; C2-C4-C5-C6 -65°; C7-C8-C9-N10 53°; C8-C9-N10-H23 6°; hydrogen bond N10-H···O3 1.98 Å | 0.06
3: C1-C2-C4-C5 172°; C2-C4-C5-C6 168°; C7-C8-C9-N10 102°; C8-C9-N10-H23 1° | 1.61
4: C1-C2-C4-C5 165°; C2-C4-C5-C6 168°; C7-C8-C9-N10 28°; C8-C9-N10-H23 178° | 1.71

CC(=O)C[C@H]1C=C[C@H](C=O)C=C1:

1: C1-C2-C4-C5 -169°; C2-C4-C5-C6 68°; C7-C8-C9-O10 122° | 0.00
2: C1-C2-C4-C5 171°; C2-C4-C5-C6 168°; C7-C8-C9-O10 8° | 0.79
3: C1-C2-C4-C5 -86°; C2-C4-C5-C6 169°; C7-C8-C9-O10 117° | 1.78
4: C1-C2-C4-C5 93°; C2-C4-C5-C6 -70°; C7-C8-C9-O10 120° | 2.04

CC(=O)C[C@H]1C=C[C@@H](OC(F)(F)F)C=C1:

1: C1-C2-C4-C5 169°; C2-C4-C5-C6 168°; C7-C8-O9-C10 -117°; C8-O9-C10-F11 -61° | 0.00
2: C1-C2-C4-C5 -167°; C2-C4-C5-C6 67°; C7-C8-O9-C10 -116°; C8-O9-C10-F11 60° | 0.01
3: C1-C2-C4-C5 -168°; C2-C4-C5-C6 66°; C7-C8-O9-C10 47°; C8-O9-C10-F11 -75° | 1.46
4: C1-C2-C4-C5 69°; C2-C4-C5-C6 -79°; C7-C8-O9-C10 -111°; C8-O9-C10-F11 58° | 1.93
5: C1-C2-C4-C5 90°; C2-C4-C5-C6 67°; C7-C8-O9-C10 -113°; C8-O9-C10-F11 178° | 2.25

CC(=O)C[C@H]1C=C[C@@H](c2ccco2)C=C1:

1: C1-C2-C4-C5 166°; C2-C4-C5-C6 169°; C7-C8-C9-C10 -118° | 0.00
2: C1-C2-C4-C5 -168°; C2-C4-C5-C6 67°; C7-C8-C9-C10 -117° | 0.01
3: C1-C2-C4-C5 166°; C2-C4-C5-C6 168°; C7-C8-C9-C10 17° | 0.10
4: C1-C2-C4-C5 92°; C2-C4-C5-C6 -70°; C7-C8-C9-C10 100° | 0.46
5: C1-C2-C4-C5 -167°; C2-C4-C5-C6 67°; C7-C8-C9-C10 60° | 0.98